Vibrations, calculated (isolated molecules, harmonic):

**O[C@@H]([C@H]1CCCSCC1)N(Cc1csnc1F)c1cnc[nH]1, C14H19FN4OS2**

Frequencies (harmonic, cm-1): 17, 22, 28, 33, 52, 57, 79, 97, 118, 147, 178, 187, 208, 250, 262, 271, 290, 309, 322, 329, 382, 404, 415, 447, 467, 469, 493, 513, 553, 573, 591, 614, 643, 652, 686, 687, 708, 735, 761, 788, 796, 826, 836, 837, 860, 866, 876, 899, 912, 923, 932, 969, 989, 1007, 1008, 1016, 1055, 1069, 1097, 1108, 1112, 1137, 1145, 1149, 1168, 1183, 1190, 1218, 1226, 1234, 1256, 1265, 1272, 1292, 1297, 1318, 1336, 1347, 1355, 1370, 1378, 1388, 1392, 1405, 1420, 1432, 1442, 1445, 1467, 1472, 1482, 1484, 1493, 1500, 1501, 1506, 1605, 1612, 3000, 3016, 3024, 3031, 3035, 3043, 3060, 3077, 3078, 3094, 3098, 3100, 3101, 3105, 3236, 3248, 3261, 3662, 3781
Zero-point energy: 868 kJ/mol
Entropy at 298.15 K (vibrations below 60 cm^-1 counted as 60): 626.8 J/(mol K)
Rotational constants (GHz): 0.236, 0.217, 0.143

**NC[C@@H]1C[C@H]1Br, C4H8BrN**

Frequencies (harmonic, cm-1): 93, 134, 212, 264, 308, 368, 446, 632, 787, 855, 875, 932, 959, 974, 1063, 1098, 1102, 1113, 1128, 1218, 1238, 1271, 1361, 1394, 1426, 1489, 1498, 1668, 3037, 3084, 3144, 3160, 3194, 3240, 3498, 3583
Zero-point energy: 310 kJ/mol
Entropy at 298.15 K (vibrations below 60 cm^-1 counted as 60): 354.3 J/(mol K)
Rotational constants (GHz): 4.964, 1.072, 0.927

**O=C=C(CCF)c1ccncc1, C9H8FNO**

Frequencies (harmonic, cm-1): 33, 65, 75, 118, 129, 190, 268, 341, 385, 407, 439, 492, 517, 587, 668, 679, 714, 749, 825, 858, 867, 965, 976, 1003, 1004, 1014, 1089, 1099, 1114, 1119, 1236, 1249, 1250, 1282, 1293, 1363, 1370, 1412, 1428, 1453, 1480, 1520, 1535, 1597, 1642, 2175, 3049, 3061, 3100, 3120, 3168, 3171, 3185, 3203
Zero-point energy: 402 kJ/mol
Entropy at 298.15 K (vibrations below 60 cm^-1 counted as 60): 432.7 J/(mol K)
Rotational constants (GHz): 1.470, 0.632, 0.491

**O=C(O)c1nccc(Cl)n1, C5H3ClN2O2**

Frequencies (harmonic, cm-1): 66, 145, 166, 183, 319, 381, 422, 434, 552, 554, 680, 707, 720, 740, 832, 863, 865, 1008, 1009, 1121, 1167, 1205, 1230, 1296, 1369, 1448, 1459, 1592, 1612, 1860, 3199, 3238, 3660
Zero-point energy: 216 kJ/mol
Entropy at 298.15 K (vibrations below 60 cm^-1 counted as 60): 377.9 J/(mol K)
Rotational constants (GHz): 2.390, 0.749, 0.570